## Conformers, calculated (isolated molecules, atoms numbered as in the SMILES, hydrogens last, from a machine-learned potential, ±0.004 eV)

### COc1ccc(/N=C\C=C\[S@@](C)=O)cc1

| conformer | shape | ΔE (eV) |
| --- | --- | --- |
| 1 | C1-O2-C3-C4 -179°; C5-C6-N7-C8 131°; N7-C8-C9-C10 177°; C9-C10-S11-C12 -117° | 0.000 |
| 2 | C1-O2-C3-C4 2°; C5-C6-N7-C8 -132°; N7-C8-C9-C10 -175°; C9-C10-S11-C12 -120° | 0.008 |
| 3 | C1-O2-C3-C4 -2°; C5-C6-N7-C8 91°; N7-C8-C9-C10 -179°; C9-C10-S11-C12 -120° | 0.035 |
| 4 | C1-O2-C3-C4 -1°; C5-C6-N7-C8 125°; N7-C8-C9-C10 177°; C9-C10-S11-C12 118° | 0.082 |

### COc1ccc(/N=C\C=C/c2ccccc2)cc1

| conformer | shape | ΔE (eV) |
| --- | --- | --- |
| 1 | C1-O2-C3-C4 -180°; C5-C6-N7-C8 -132°; N7-C8-C9-C10 -169°; C9-C10-C11-C12 36° | 0.000 |
| 2 | C1-O2-C3-C4 0°; C5-C6-N7-C8 132°; N7-C8-C9-C10 169°; C9-C10-C11-C12 146° | 0.002 |
| 3 | C1-O2-C3-C4 1°; C5-C6-N7-C8 69°; N7-C8-C9-C10 176°; C9-C10-C11-C12 138° | 0.053 |
| 4 | C1-O2-C3-C4 -180°; C5-C6-N7-C8 -54°; N7-C8-C9-C10 -52°; C9-C10-C11-C12 -45° | 0.112 |

### COc1ccc(/N=C\C=C\c2ccccc2)cc1

| conformer | shape | ΔE (eV) |
| --- | --- | --- |
| 1 | C1-O2-C3-C4 0°; C5-C6-N7-C8 -59°; N7-C8-C9-C10 177°; C9-C10-C11-C12 -2° | 0.000 |
| 2 | C1-O2-C3-C4 -1°; C5-C6-N7-C8 125°; N7-C8-C9-C10 177°; C9-C10-C11-C12 -179° | 0.000 |
| 3 | C1-O2-C3-C4 -180°; C5-C6-N7-C8 -80°; N7-C8-C9-C10 -179°; C9-C10-C11-C12 4° | 0.013 |

### CP(C)/C=C\C=N

| conformer | shape | ΔE (eV) |
| --- | --- | --- |
| 1 | C1-P2-C4-C5 129°; C4-C5-C6-N7 180° | 0.000 |
| 2 | C1-P2-C4-C5 -175°; C4-C5-C6-N7 -173° | 0.071 |
| 3 | C1-P2-C4-C5 164°; C4-C5-C6-N7 24° | 0.154 |
| 4 | C1-P2-C4-C5 52°; C4-C5-C6-N7 -179° | 0.234 |

### CP(C)/C=C/C=N\C(C)(C)C

| conformer | shape | ΔE (eV) |
| --- | --- | --- |
| 1 | C1-P2-C4-C5 -21°; C4-C5-C6-N7 -179°; C6-N7-C8-C9 63° | 0.000 |
| 2 | C1-P2-C4-C5 22°; C4-C5-C6-N7 -178°; C6-N7-C8-C9 62° | 0.000 |
| 3 | C1-P2-C4-C5 -128°; C4-C5-C6-N7 180°; C6-N7-C8-C9 63° | 0.023 |